**Geometry and vibrations, computed (gas phase, Å, at the energy minimum)**

**Nc1cnccc1F, C5H5FN2**

Frequencies (harmonic, cm-1): 186, 275, 284, 306, 435, 445, 539, 585, 609, 633, 750, 790, 832, 874, 915, 966, 1059, 1097, 1215, 1239, 1298, 1313, 1357, 1460, 1549, 1627, 1646, 1676, 3157, 3192, 3223, 3572, 3678
Zero-point energy: 61.2 kcal/mol
Entropy at 298.15 K (vibrations below 60 cm^-1 counted as 60): 332.7 J/(mol K)
Rotational constants (GHz): 3.400, 2.263, 1.360

13
C5H5FN2
N 0.20 1.12 -1.85
C -0.04 0.41 -0.69
C -1.32 0.05 -0.26
N -1.58 -0.59 0.88
C -0.56 -0.89 1.67
C 0.76 -0.59 1.36
C 1.00 0.06 0.17
F 2.25 0.37 -0.20
H -0.49 0.98 -2.58
H 1.14 1.04 -2.20
H -2.17 0.29 -0.89
H -0.79 -1.40 2.59
H 1.58 -0.85 2.01

**O=C(O)c1ccncc1Br, C6H4BrNO2**

Frequencies (harmonic, cm-1): 35, 115, 156, 192, 265, 304, 406, 411, 465, 551, 608, 637, 708, 722, 794, 798, 865, 949, 998, 1043, 1106, 1130, 1190, 1224, 1255, 1304, 1382, 1426, 1510, 1585, 1625, 1814, 3189, 3192, 3228, 3774
Zero-point energy: 58.6 kcal/mol
Entropy at 298.15 K (vibrations below 60 cm^-1 counted as 60): 392.2 J/(mol K)
Rotational constants (GHz): 1.199, 0.916, 0.528

14
C6H4BrNO2
O -0.48 2.71 -0.43
C -0.90 1.65 -0.04
O -2.16 1.48 0.40
C -0.13 0.37 -0.01
C -0.82 -0.84 -0.10
C -0.10 -2.03 -0.13
N 1.23 -2.08 -0.07
C 1.89 -0.93 0.03
C 1.26 0.32 0.06
Br 2.37 1.82 0.25
H -2.59 2.34 0.32
H -1.89 -0.84 -0.15
H -0.62 -2.97 -0.21
H 2.96 -0.98 0.09

**O=C(O)c1ccncc1C(F)(F)F, C7H4F3NO2**

Frequencies (harmonic, cm-1): 35, 79, 107, 158, 161, 237, 291, 314, 356, 406, 429, 495, 549, 597, 611, 622, 639, 694, 738, 766, 811, 821, 873, 965, 1009, 1050, 1108, 1124, 1174, 1210, 1218, 1237, 1260, 1309, 1360, 1386, 1447, 1534, 1617, 1639, 1824, 3188, 3215, 3228, 3768
Zero-point energy: 68.1 kcal/mol
Entropy at 298.15 K (vibrations below 60 cm^-1 counted as 60): 426.5 J/(mol K)
Rotational constants (GHz): 0.993, 0.876, 0.521

17
C7H4F3NO2
O 0.46 -2.08 1.48
C 1.03 -1.41 0.66
O 2.24 -1.72 0.16
C 0.53 -0.11 0.12
C 1.44 0.90 -0.14
C 0.97 2.14 -0.56
N -0.32 2.41 -0.75
C -1.19 1.42 -0.53
C -0.83 0.15 -0.09
C -1.92 -0.88 0.10
F -3.05 -0.49 -0.51
F -1.58 -2.06 -0.43
F -2.21 -1.07 1.38
H 2.51 -2.54 0.59
H 2.49 0.73 -0.01
H 1.66 2.95 -0.75
H -2.23 1.65 -0.71